Computed conformers (gas phase, atoms numbered as in the SMILES, hydrogens last, from a machine-learned potential, ±0.1 kcal/mol):

CC#C[C@@](N)(C#N)CC#N

| conformer | shape | energy above the lowest (kcal/mol) |
| --- | --- | --- |
| 1 | C3-C4-N5-H14 -56°; C3-C4-C8-C9 64° | 0.00 |
| 2 | C3-C4-N5-H14 174°; C3-C4-C8-C9 177° | 0.01 |
| 3 | C3-C4-N5-H14 167°; C3-C4-C8-C9 -60° | 1.00 |
| 4 | C3-C4-N5-H14 -56°; C3-C4-C8-C9 65° | 1.48 |
| 5 | C3-C4-N5-H14 -54°; C3-C4-C8-C9 175° | 2.02 |

COCc1cc([C@@H]2CO2)n[nH]1

| conformer | shape | energy above the lowest (kcal/mol) |
| --- | --- | --- |
| 1 | C1-O2-C3-C4 -71°; O2-C3-C4-C5 140°; C5-C6-C7-C8 41° | 0.00 |
| 2 | C1-O2-C3-C4 68°; O2-C3-C4-C5 -133°; C5-C6-C7-C8 40° | 0.14 |
| 3 | C1-O2-C3-C4 179°; O2-C3-C4-C5 166°; C5-C6-C7-C8 42° | 0.32 |
| 4 | C1-O2-C3-C4 -176°; O2-C3-C4-C5 -172°; C5-C6-C7-C8 172° | 1.49 |

COCS[C@@H]1C[C@H](C(C)(C)C)C[C@@H]2COC[C@H]21

| conformer | shape | energy above the lowest (kcal/mol) |
| --- | --- | --- |
| 1 | C1-O2-C3-S4 -69°; O2-C3-S4-C5 -64°; C3-S4-C5-C6 -77°; C6-C7-C8-C9 176°; S4 on C5 equatorial; C8 on C7 equatorial; C14 on C13 equatorial; C16 on C17 equatorial | 0.00 |
| 2 | C1-O2-C3-S4 69°; O2-C3-S4-C5 73°; C3-S4-C5-C6 -76°; C6-C7-C8-C9 175°; S4 on C5 equatorial; C8 on C7 equatorial; C14 on C13 equatorial; C16 on C17 equatorial | 0.04 |
| 3 | C1-O2-C3-S4 70°; O2-C3-S4-C5 78°; C3-S4-C5-C6 69°; C6-C7-C8-C9 176°; S4 on C5 equatorial; C8 on C7 equatorial; C14 on C13 equatorial; C16 on C17 equatorial | 0.30 |
| 4 | C1-O2-C3-S4 70°; O2-C3-S4-C5 62°; C3-S4-C5-C6 -155°; C6-C7-C8-C9 176°; S4 on C5 equatorial; C8 on C7 equatorial; C14 on C13 equatorial; C16 on C17 equatorial | 0.33 |
| 5 | C1-O2-C3-S4 -72°; O2-C3-S4-C5 -68°; C3-S4-C5-C6 -129°; C6-C7-C8-C9 59°; S4 on C5 equatorial; C8 on C7 equatorial; C14 on C13 equatorial; C16 on C17 equatorial | 0.60 |